## Enthalpies of isomers, computed (gas phase, 298.15 K, from a machine-learned potential, ±0.017 eV)

### C8H14ClNO

isomer,enthalpy above the lowest of these (eV)
C[C@@H]1CC[C@@H](/C=N\O)[C@H](Cl)C1,1.898
NC(=O)[C@@H]1CCCCC[C@H]1Cl,0.000

### C17H23N3O3S

isomer,enthalpy above the lowest of these (eV)
O=C(Nc1cnccn1)[C@@H](O)C(=O)[C@@H]1CCC[C@H]2CCCC[C@H]2S1,0.183
O=C(Nc1cnccn1)[C@@H](O)C(=O)[C@H]1CCC[C@@H]2CCCC[C@@H]2S1,0.171
O=C(Nc1cnccn1)[C@@H](O)C(=O)[C@@H]1CCC[C@@H]2CCCC[C@@H]2S1,0.153
O=C(Nc1cnccn1)[C@@H](O)C(=O)[C@@H]1CCC[C@H]2CCCC[C@@H]2S1,0.000

### C6H15PS

isomer,enthalpy above the lowest of these (eV)
CSCCCP(C)C,0.055
CCCSCP(C)C,0.000

### C7H16N2

isomer,enthalpy above the lowest of these (eV)
CN(C)CNCC1CC1,1.858
CN(C)[C@@H]1CCCCN1,0.723
CC1CCN(CN)CC1,0.306
C[C@@H]1CCC[C@H](CN)N1,0.074
CC[C@@H]1CCC[C@H](N)N1,0.000